Calculated conformers (isolated molecules, atoms numbered as in the SMILES, hydrogens last, ±0.1 kcal/mol)

**C#Cc1cccc(C(N)=O)c1**

conformer,shape,relative energy (kcal/mol)
1,C6-C7-C8-N9 -160°; C7-C8-N9-H16 172°,0.00
2,C6-C7-C8-N9 21°; C7-C8-N9-H16 172°,0.31

18
C#Cc1cccc(C(N)=O)c1 conformer 1, 0.00 kcal/mol
C -0.9786 -2.9512 2.3271
C -0.5661 -2.2144 1.4647
C -0.0754 -1.3398 0.4443
C 0.7317 -1.8339 -0.5841
C 1.1863 -0.9825 -1.5834
C 0.8466 0.3632 -1.5645
C 0.0575 0.8693 -0.5326
C -0.2705 2.3298 -0.5677
N -0.6692 2.8846 0.6137
O -0.2042 2.9750 -1.5961
C -0.4073 0.0181 0.4650
H -1.3414 -3.6044 3.0811
H 0.9878 -2.8833 -0.5953
H 1.8029 -1.3724 -2.3802
H 1.1761 1.0402 -2.3390
H -0.7725 3.8835 0.6159
H -0.4450 2.4384 1.4827
H -1.0585 0.3799 1.2484

18
C#Cc1cccc(C(N)=O)c1 conformer 2, 0.31 kcal/mol
C -1.9170 3.3260 1.4515
C -1.2556 2.3511 1.1899
C -0.4695 1.1959 0.8817
C 0.3699 0.6357 1.8516
C 1.1368 -0.4796 1.5482
C 1.0660 -1.0553 0.2842
C 0.2266 -0.5075 -0.6851
C 0.1064 -1.0694 -2.0676
N 0.4982 -2.3694 -2.2217
O -0.2926 -0.3998 -3.0001
C -0.5302 0.6217 -0.3884
H -2.5005 4.1833 1.6785
H 0.4186 1.0864 2.8323
H 1.7971 -0.8973 2.2944
H 1.6919 -1.9055 0.0508
H 0.2928 -2.7801 -3.1153
H 0.5222 -2.9820 -1.4287
H -1.1609 1.0457 -1.1560

**C#Cc1cccc([C@H]2CO2)c1**

conformer,shape,relative energy (kcal/mol)
1,C6-C7-C8-C9 -51°,0.00
2,C6-C7-C8-C9 130°,0.09

19
C#Cc1cccc([C@H]2CO2)c1 conformer 1, 0.00 kcal/mol
C -0.2972 0.5690 4.1748
C -0.0406 0.2512 3.0390
C 0.2562 -0.1188 1.6889
C 1.4195 -0.8322 1.3881
C 1.6911 -1.1899 0.0736
C 0.8190 -0.8351 -0.9482
C -0.3385 -0.1146 -0.6578
C -1.2597 0.3139 -1.7400
C -0.7586 1.0207 -2.9232
O -1.1378 -0.3535 -2.9952
C -0.6212 0.2313 0.6584
H -0.5259 0.8460 5.1737
H 2.0968 -1.1033 2.1847
H 2.5863 -1.7504 -0.1543
H 1.0164 -1.1247 -1.9709
H -2.2832 0.5039 -1.4362
H 0.3067 1.2030 -2.9959
H -1.4056 1.7051 -3.4563
H -1.5236 0.7785 0.8967

19
C#Cc1cccc([C@H]2CO2)c1 conformer 2, 0.09 kcal/mol
C -1.7597 -3.2978 1.4329
C -1.1142 -2.2923 1.2621
C -0.3485 -1.1001 1.0605
C 0.5957 -0.7007 2.0124
C 1.3243 0.4633 1.8172
C 1.1220 1.2325 0.6765
C 0.1933 0.8353 -0.2823
C 0.0138 1.6452 -1.5127
C 0.0299 1.0280 -2.8430
O -1.1952 1.4505 -2.2455
C -0.5453 -0.3267 -0.0853
H -2.3310 -4.1800 1.5808
H 0.7420 -1.3019 2.8977
H 2.0467 0.7757 2.5575
H 1.6861 2.1444 0.5309
H 0.3225 2.6820 -1.4364
H 0.1581 -0.0455 -2.9086
H 0.3468 1.6080 -3.7002
H -1.2872 -0.6200 -0.8145

**C#Cc1cccc(OC(F)(F)F)c1**

conformer,shape,relative energy (kcal/mol)
1,C6-C7-O8-C9 0°; C7-O8-C9-F10 -180°,0.00
2,C6-C7-O8-C9 -179°; C7-O8-C9-F10 180°,0.00

18
C#Cc1cccc(OC(F)(F)F)c1 conformer 1, 0.00 kcal/mol
C 1.8468 -3.4990 -1.4363
C 1.1704 -2.5790 -1.0463
C 0.3599 -1.4955 -0.5817
C -1.0307 -1.6313 -0.5117
C -1.8004 -0.5739 -0.0558
C -1.2173 0.6289 0.3363
C 0.1630 0.7465 0.2586
O 0.8854 1.8802 0.6140
C 0.2538 2.9779 1.0687
F 1.1761 3.8854 1.3221
F -0.4303 2.7496 2.1903
F -0.6012 3.4842 0.1794
C 0.9560 -0.2966 -0.1936
H 2.4422 -4.3088 -1.7786
H -1.4900 -2.5606 -0.8128
H -2.8744 -0.6760 -0.0015
H -1.8360 1.4375 0.6877
H 2.0268 -0.1694 -0.2388

18
C#Cc1cccc(OC(F)(F)F)c1 conformer 2, 0.00 kcal/mol
C 0.1351 -3.1444 -2.1208
C 0.0113 -2.0230 -1.6930
C -0.1372 -0.6954 -1.1808
C -0.5465 0.3423 -2.0182
C -0.6902 1.6243 -1.5037
C -0.4303 1.8793 -0.1659
C -0.0232 0.8370 0.6566
O 0.2027 1.2177 1.9740
C 0.6268 0.3198 2.8828
F 0.7633 0.9565 4.0294
F -0.2371 -0.6804 3.0584
F 1.8009 -0.2218 2.5598
C 0.1293 -0.4508 0.1721
H 0.2416 -4.1306 -2.4987
H -0.7479 0.1369 -3.0586
H -1.0064 2.4317 -2.1476
H -0.5368 2.8681 0.2539
H 0.4443 -1.2672 0.8003

**C#Cc1cccc(P(C)C)c1**

conformer,shape,relative energy (kcal/mol)
1,C6-C7-P8-C9 -129°,0.00
2,C6-C7-P8-C9 174°,0.11
3,C6-C7-P8-C9 -50°,0.16